# Bond dissociation enthalpy by substituent, calculated (isolated molecules, 298.15 K, machine-learned potential, ±0.02 eV)

| substituent | molecule | product | bond dissociation enthalpy (eV) |
| --- | --- | --- | --- |
| 4-methoxyphenyl | COc1ccc(C=C=CC2CCC2)cc1 | COc1ccc([C]=C=CC2CCC2)cc1 + [H] | 3.708 |
| cyano | N#CC=C=CC1CCC1 | N#C[C]=C=CC1CCC1 + [H] | 3.749 |
| cyclopropyl | C(=CC1CCC1)=CC1CC1 | [C](=C=CC1CCC1)C1CC1 + [H] | 3.758 |
| 2-hydroxyethyl | OCCC=C=CC1CCC1 | OCC[C]=C=CC1CCC1 + [H] | 3.783 |
| isopropyl | CC(C)C=C=CC1CCC1 | CC(C)[C]=C=CC1CCC1 + [H] | 3.801 |
| H | C=C=CC1CCC1 | [CH]=C=CC1CCC1 + [H] | 3.876 |
| cyanomethyl | N#CCC=C=CC1CCC1 | N#CC[C]=C=CC1CCC1 + [H] | 3.923 |
| methylsulfonyl | CS(=O)(=O)C=C=CC1CCC1 | CS(=O)(=O)[C]=C=CC1CCC1 + [H] | 4.105 |
| methoxy | COC=C=CC1CCC1 | CO[C]=C=CC1CCC1 + [H] | 4.192 |

| substituent | molecule | product | bond dissociation enthalpy (eV) |
| --- | --- | --- | --- |
| diazomethyl | C#CCc1cccc(C=[N+]=[N-])c1 | C#C[CH2] + [N-]=[N+]=Cc1c[c]ccc1 | 3.924 |
| difluoromethyl | C#CCc1cccc(C(F)F)c1 | C#C[CH2] + FC(F)c1c[c]ccc1 | 3.939 |
| 2-hydroxyethyl | C#CCc1cccc(CCO)c1 | C#C[CH2] + OCCc1c[c]ccc1 | 3.949 |
| dimethoxyphosphoryloxy | C#CCc1cccc(OP(=O)(OC)OC)c1 | C#C[CH2] + COP(=O)(OC)Oc1c[c]ccc1 | 3.963 |
| dimethylphosphoryl | C#CCc1cccc(P(C)(C)=O)c1 | C#C[CH2] + CP(C)(=O)c1c[c]ccc1 | 3.966 |
| peroxycarboxy | C#CCc1cccc(C(=O)OO)c1 | C#C[CH2] + O=C(OO)c1c[c]ccc1 | 3.975 |
| methylsulfonyloxy | C#CCc1cccc(OS(C)(=O)=O)c1 | C#C[CH2] + CS(=O)(=O)Oc1c[c]ccc1 | 3.984 |

| substituent | molecule | product | bond dissociation enthalpy (eV) |
| --- | --- | --- | --- |
| cyclopropyl | CN(C)c1nccc(C2CC2)n1 | CN(C)c1nc[c]c(C2CC2)n1 + [H] | 4.939 |
| dimethylamino | CN(C)c1ccnc(N(C)C)n1 | CN(C)c1[c]cnc(N(C)C)n1 + [H] | 4.939 |
| phenyl | CN(C)c1nccc(-c2ccccc2)n1 | CN(C)c1nc[c]c(-c2ccccc2)n1 + [H] | 4.960 |
| tert-butyl | CN(C)c1nccc(C(C)(C)C)n1 | CN(C)c1nc[c]c(C(C)(C)C)n1 + [H] | 4.967 |
| ethyl | CCc1ccnc(N(C)C)n1 | CCc1[c]cnc(N(C)C)n1 + [H] | 5.006 |
| isopropyl | CC(C)c1ccnc(N(C)C)n1 | CC(C)c1[c]cnc(N(C)C)n1 + [H] | 5.006 |
| vinyl | C=Cc1ccnc(N(C)C)n1 | C=Cc1[c]cnc(N(C)C)n1 + [H] | 5.006 |
| aminomethyl | CN(C)c1nccc(CN)n1 | CN(C)c1nc[c]c(CN)n1 + [H] | 5.009 |
| benzyl | CN(C)c1nccc(Cc2ccccc2)n1 | CN(C)c1nc[c]c(Cc2ccccc2)n1 + [H] | 5.010 |
| amino | CN(C)c1nccc(N)n1 | CN(C)c1nc[c]c(N)n1 + [H] | 5.017 |
| H | CN(C)c1ncccn1 | CN(C)c1nc[c]cn1 + [H] | 5.020 |
| hydroxymethyl | CN(C)c1nccc(CO)n1 | CN(C)c1nc[c]c(CO)n1 + [H] | 5.027 |
| acetoxy | CC(=O)Oc1ccnc(N(C)C)n1 | CC(=O)Oc1[c]cnc(N(C)C)n1 + [H] | 5.035 |
| methylthio | CSc1ccnc(N(C)C)n1 | CSc1[c]cnc(N(C)C)n1 + [H] | 5.038 |
| mercapto | CN(C)c1nccc(S)n1 | CN(C)c1nc[c]c(S)n1 + [H] | 5.041 |
| ethynyl | C#Cc1ccnc(N(C)C)n1 | C#Cc1[c]cnc(N(C)C)n1 + [H] | 5.051 |
| acetamido | CC(=O)Nc1ccnc(N(C)C)n1 | CC(=O)Nc1[c]cnc(N(C)C)n1 + [H] | 5.055 |
| bromo | CN(C)c1nccc(Br)n1 | CN(C)c1nc[c]c(Br)n1 + [H] | 5.074 |
| cyano | CN(C)c1nccc(C#N)n1 | CN(C)c1nc[c]c(C#N)n1 + [H] | 5.080 |
| trifluoromethyl | CN(C)c1nccc(C(F)(F)F)n1 | CN(C)c1nc[c]c(C(F)(F)F)n1 + [H] | 5.081 |
| methoxycarbonyl | COC(=O)c1ccnc(N(C)C)n1 | COC(=O)c1[c]cnc(N(C)C)n1 + [H] | 5.082 |
| methoxy | COc1ccnc(N(C)C)n1 | COc1[c]cnc(N(C)C)n1 + [H] | 5.083 |
| chloro | CN(C)c1nccc(Cl)n1 | CN(C)c1nc[c]c(Cl)n1 + [H] | 5.083 |
| hydroxy | CN(C)c1nccc(O)n1 | CN(C)c1nc[c]c(O)n1 + [H] | 5.094 |
| acetyl | CC(=O)c1ccnc(N(C)C)n1 | CC(=O)c1[c]cnc(N(C)C)n1 + [H] | 5.094 |
| formyl | CN(C)c1nccc(C=O)n1 | CN(C)c1nc[c]c(C=O)n1 + [H] | 5.098 |
| fluoro | CN(C)c1nccc(F)n1 | CN(C)c1nc[c]c(F)n1 + [H] | 5.107 |
| carbamoyl | CN(C)c1nccc(C(N)=O)n1 | CN(C)c1nc[c]c(C(N)=O)n1 + [H] | 5.116 |
| nitro | CN(C)c1nccc([N+](=O)[O-])n1 | CN(C)c1nc[c]c([N+](=O)[O-])n1 + [H] | 5.120 |
| carboxy | CN(C)c1nccc(C(=O)O)n1 | CN(C)c1nc[c]c(C(=O)O)n1 + [H] | 5.127 |
| methylsulfonyl | CN(C)c1nccc(S(C)(=O)=O)n1 | CN(C)c1nc[c]c(S(C)(=O)=O)n1 + [H] | 5.133 |